## Bonds broken and formed, calculated (gas phase, 298.15 K, bond dissociation enthalpies in kcal/mol, ±0.6 kcal/mol)

C=CC=C(C(N)=O)C(=O)C(C)C + hydrogen peroxide (OO) -> C=CC=C(C(=O)O)C(=O)C(C)C + hydroxylamine (NO)
Broken: C-N in C=CC=C(C(N)=O)C(=O)C(C)C 98.6, O-O in hydrogen peroxide (OO) 50.1
Formed: C-O in C=CC=C(C(=O)O)C(=O)C(C)C 106.4, N-O in hydroxylamine (NO) 63.6
ΔH = 148.7 - 170.0 = -21.3 kcal/mol